Proton affinities, computed (isolated molecules, 298.15 K, from a machine-learned potential, ±0.5 kcal/mol):

**c1nc2c(o1)CC2**

ion formed: atom, proton affinity (kcal/mol)
c1[nH+]c2c(o1)CC2: N, 214.7

**c1nc2c(o1)CCCO2**

c1[nH+]c2c(o1)CCCO2: N, 216.0
c1nc2c(o1)CCC[OH+]2: O, 184.1

**c1nc2c(o1)CCCS2**

c1[nH+]c2c(o1)CCCS2: N, 216.6
c1nc2c(o1)CCC[SH+]2: S, 197.2

**c1nc2c(o1)CNCN2**

c1nc2c(o1)CNC[NH2+]2: N, 215.7
c1[nH+]c2c(o1)CNCN2: N, 215.5
c1nc2c(o1)C[NH2+]CN2: N, 215.4

**c1nc2c(o1)COCC2**

c1[nH+]c2c(o1)COCC2: N, 214.2
c1nc2c(o1)C[OH+]CC2: O, 188.2